# Calculated electron affinities of radicals (isolated molecules, 298.15 K, machine-learned potential, ±0.02 eV)

radical	anion	electron affinity (eV)
[O]Cc1ncc2c(n1)CCC2Cc1cn[nH]n1	[O-]Cc1ncc2c(n1)CCC2Cc1cn[nH]n1	1.991
[O]Cc1nccnn1	[O-]Cc1nccnn1	2.309
[O]Cc1nccnc1Br	[O-]Cc1nccnc1Br	2.422
[O]Cc1ncc(Cl)s1	[O-]Cc1ncc(Cl)s1	2.746
OCc1ncc2c(n1)CCC2CC1=N[N]N=C1	OCc1ncc2c(n1)CCC2Cc1cn[n-]n1	3.754